Computed enthalpies of isomers (gas phase, 298.15 K)

**C11H11F (±0.9 kJ/mol)**

isomer,ΔH relative to the lowest isomer listed (kJ/mol)
C=CC/C=C\c1cccc(F)c1,5
C=CC/C=C/c1cccc(F)c1,0

**C7H11NO3 (±2 kJ/mol)**

isomer,ΔH relative to the lowest isomer listed (kJ/mol)
C=C(CO/C=C/CC)[N+](=O)[O-],466
CC(=O)OC[C@@H](CO)CC#N,49
CCC(=O)CCC(=O)C(N)=O,3
COC(=O)/C=C(/C)NC(C)=O,0

**C9H13N6O4PS2 (±1.3 kJ/mol)**

isomer,ΔH relative to the lowest isomer listed (kJ/mol)
CP(C)[C@@H](CO)Sc1[nH]nnc1[C@H](Sc1nnco1)[N+](=O)[O-],10
CP(C)[C@@H](CO)Sc1[nH]nnc1[C@@H](Sc1nnco1)[N+](=O)[O-],0

**C11H19NO (±1 kJ/mol)**

isomer,ΔH relative to the lowest isomer listed (kJ/mol)
C1CC[C@@]23OCN[C@H]2CCC[C@@H]3C1,92
C1CC[C@@]23OCN[C@H]2CCC[C@H]3C1,20
C1CC[C@@]23OCN[C@@H]2CCC[C@H]3C1,8
C1CC[C@@]23OCN[C@@H]2CCC[C@@H]3C1,0

**C11H8N2O3 (±3 kJ/mol)**

isomer,ΔH relative to the lowest isomer listed (kJ/mol)
CC(=O)c1ccc2ccc([N+](=O)[O-])nc2c1,398
CC(=O)c1ccc2ccc([N+](=O)[O-])cc2n1,389
NC(=O)c1ccc2ccc(C(=O)O)nc2c1,15
NC(=O)c1ccc2ccc(C(=O)O)cc2n1,0

**C10H17NO (±0.9 kJ/mol)**

isomer,ΔH relative to the lowest isomer listed (kJ/mol)
CC(=O)CN(C)/C=C\C1CCC1,19
CC(=O)CN(C)/C=C/C1CCC1,0

**C7H10N4O3S (±3 kJ/mol)**

isomer,ΔH relative to the lowest isomer listed (kJ/mol)
C#C[C@@](COC)(COc1nnsn1)NO,542
O=S(=O)(Nc1cnccn1)[C@@H]1NCCO1,161
CC(=O)Nc1cncnc1CS(N)(=O)=O,0

**C9H12O2Si (±0.9 kJ/mol)**

isomer,ΔH relative to the lowest isomer listed (kJ/mol)
C=C(CO/C=C\[SiH3])c1ccco1,5
C=C(CO/C=C/[SiH3])c1ccco1,0